Geometry, calculated (isolated molecules, Å, at the energy minimum)

13
C5H6O2
H 0.69 -3.10 -0.35
H -2.58 1.31 0.32
H 2.32 -0.75 -1.57
C -0.51 1.14 -0.13
O -0.42 -0.13 0.39
C -1.66 1.86 0.50
O 0.24 1.56 -0.96
H -1.73 2.86 0.08
C 1.61 -1.08 -0.84
H 1.78 -2.46 0.97
C 1.18 -2.23 0.09
C 0.59 -0.89 -0.08
H -1.51 1.91 1.58
SMILES: CC(=O)OC1=CC1

25
C9H14O2
C -0.56 0.94 0.39
H -1.87 -2.25 0.16
O 1.89 0.47 -0.55
C 4.14 0.05 -1.10
H -2.33 1.00 -1.64
O 3.35 0.25 1.17
H 0.61 0.81 2.60
C -2.85 0.18 0.94
H -0.90 1.95 0.15
C 0.45 0.80 1.54
H 5.12 -0.11 -0.66
H -2.61 0.11 2.00
C -1.98 -0.01 -1.39
C 0.89 0.68 0.33
H -3.65 -0.53 0.72
H -0.83 -1.61 1.44
H 3.85 -0.81 -1.70
C -1.61 -0.11 0.09
H -0.22 -1.75 -0.21
C -1.10 -1.51 0.39
H -2.77 -0.71 -1.65
H -3.22 1.19 0.74
H -1.11 -0.22 -2.02
H 4.15 0.92 -1.75
C 3.14 0.26 -0.00
SMILES: CC(=O)OC1=C[C@@H]1C(C)(C)C

16
C6H6F2O2
C -0.55 2.09 -0.47
H 2.46 -2.43 1.23
F -2.47 0.41 0.74
H 3.31 -1.03 0.51
H 2.58 -0.88 2.10
C 2.47 -1.35 1.13
C -1.05 0.79 -1.10
C 1.19 -0.91 0.51
H -0.73 3.15 -0.38
F -3.37 0.53 -1.24
C 0.11 1.02 -0.22
H -2.23 -0.98 -0.65
H -0.92 0.62 -2.16
O 1.20 0.46 0.36
C -2.27 0.10 -0.56
O 0.26 -1.60 0.19
SMILES: CC(=O)OC1=C[C@@H]1C(F)F

15
C6H6O3
C 0.14 0.43 1.79
C 1.62 0.70 1.44
H -0.48 1.24 2.17
H 2.57 0.96 1.86
H 0.23 0.12 -3.35
H -1.37 -0.64 -3.18
O 0.57 0.62 -0.86
H 0.38 -1.75 1.91
H -1.14 1.08 -2.83
C -0.23 -0.92 2.31
O -1.12 -1.11 3.10
O -0.87 -1.12 -0.70
C 0.79 0.54 0.47
C -0.39 -0.24 -1.35
C -0.69 0.09 -2.78
SMILES: CC(=O)OC1=C[C@@H]1C=O